Computed isomers (isolated molecules, 298.15 K, ±0.01 eV):

C9H16N2O3:

| isomer | relative enthalpy (eV) |
| --- | --- |
| CN[C@]12CCO[C@H]1NCC[C@@H]2C(=O)O | 0.054 |
| CN[C@]12CCO[C@@H]1NCC[C@@H]2C(=O)O | 0.327 |
| CN[C@]12CCO[C@@H]1NCC[C@H]2C(=O)O | 0.388 |
| CN[C@]12CCO[C@H]1NCC[C@H]2C(=O)O | 0.000 |

C5H11NO5:

| isomer | relative enthalpy (eV) |
| --- | --- |
| COCC[C@H](O)[C@@H](O)[N+](=O)[O-] | 0.000 |
| COCC[C@H](O)[C@H](O)[N+](=O)[O-] | 0.055 |